**Computed geometry and vibrations (isolated molecules, Å, at the energy minimum)**

**CCCC(=O)[C@@H](O)c1ccco1, C9H12O3**

Vibrational wavenumbers, cm⁻¹: 40, 43, 63, 91, 129, 177, 213, 250, 283, 329, 366, 394, 468, 506, 557, 608, 655, 667, 745, 762, 804, 827, 883, 890, 897, 899, 909, 962, 1023, 1053, 1086, 1093, 1100, 1142, 1159, 1184, 1228, 1237, 1252, 1282, 1298, 1352, 1376, 1399, 1423, 1427, 1436, 1478, 1496, 1509, 1511, 1546, 1638, 1767, 3011, 3036, 3042, 3057, 3092, 3108, 3118, 3121, 3263, 3281, 3294, 3683
Zero-point energy: 520 kJ/mol
Entropy at 298.15 K (vibrations below 60 cm^-1 counted as 60): 453.4 J/(mol K)
Rotational constants (GHz): 1.223, 0.844, 0.604

24
CCCC(=O)[C@@H](O)c1ccco1 C9H12O3
C -1.670 0.425 1.366
C -1.809 -1.088 1.264
C -0.597 -1.733 0.598
C -0.485 -1.356 -0.856
O -1.425 -1.414 -1.619
C 0.868 -0.889 -1.403
O 0.787 -0.743 -2.788
C 1.242 0.416 -0.771
C 1.119 1.696 -1.200
C 1.636 2.517 -0.145
C 2.028 1.670 0.836
O 1.798 0.377 0.472
H -1.594 0.881 0.378
H -0.775 0.698 1.925
H -2.530 0.864 1.868
H -2.701 -1.346 0.694
H -1.928 -1.518 2.259
H 0.322 -1.473 1.122
H -0.691 -2.822 0.616
H 1.619 -1.640 -1.131
H -0.139 -0.925 -3.007
H 0.729 2.004 -2.152
H 1.714 3.589 -0.127
H 2.479 1.811 1.801

**CN(C)[C@@H](O)C(=O)CCF, C6H12FNO2**

Vibrational wavenumbers, cm⁻¹: 37, 57, 96, 110, 166, 225, 235, 238, 270, 303, 380, 388, 411, 462, 474, 556, 630, 685, 820, 889, 904, 1008, 1039, 1067, 1076, 1085, 1116, 1120, 1150, 1194, 1208, 1243, 1276, 1289, 1318, 1384, 1396, 1428, 1445, 1453, 1457, 1478, 1491, 1504, 1514, 1515, 1530, 1775, 2999, 3002, 3013, 3041, 3078, 3085, 3088, 3118, 3123, 3125, 3140, 3716
Zero-point energy: 487 kJ/mol
Entropy at 298.15 K (vibrations below 60 cm^-1 counted as 60): 438.1 J/(mol K)
Rotational constants (GHz): 2.038, 0.869, 0.745

22
CN(C)[C@@H](O)C(=O)CCF C6H12FNO2
C 0.703 2.563 0.254
N 0.288 1.170 0.326
C 0.774 0.544 1.550
C 0.678 0.447 -0.857
O 2.064 0.337 -1.051
C 0.056 -0.950 -0.828
O 0.770 -1.925 -0.912
C -1.446 -1.048 -0.726
C -1.888 -2.332 -0.073
F -1.541 -2.294 1.272
H 0.302 3.095 1.116
H 0.299 3.017 -0.649
H 1.793 2.676 0.246
H 0.405 -0.479 1.624
H 1.868 0.532 1.608
H 0.387 1.100 2.401
H 0.249 0.986 -1.710
H 2.267 -0.607 -1.008
H -1.838 -1.006 -1.747
H -1.831 -0.182 -0.190
H -2.968 -2.452 -0.130
H -1.390 -3.192 -0.516

**CN(C)[C@@H](O)C(=O)CS(C)(=O)=O, C6H13NO4S**

Vibrational wavenumbers, cm⁻¹: 35, 49, 60, 100, 134, 154, 192, 227, 230, 244, 264, 283, 303, 354, 382, 385, 412, 445, 460, 502, 576, 614, 704, 740, 773, 888, 894, 926, 980, 990, 1058, 1072, 1086, 1112, 1120, 1186, 1192, 1209, 1225, 1249, 1288, 1320, 1359, 1384, 1394, 1440, 1445, 1451, 1460, 1465, 1477, 1489, 1502, 1514, 1529, 1765, 3000, 3006, 3040, 3065, 3081, 3084, 3090, 3122, 3130, 3158, 3172, 3182, 3740
Zero-point energy: 532 kJ/mol
Entropy at 298.15 K (vibrations below 60 cm^-1 counted as 60): 489.9 J/(mol K)
Rotational constants (GHz): 1.510, 0.487, 0.448

25
CN(C)[C@@H](O)C(=O)CS(C)(=O)=O C6H13NO4S
C 1.089 1.106 2.165
N 1.443 0.751 0.797
C 2.886 0.812 0.604
C 0.915 -0.530 0.402
O 1.289 -1.599 1.231
C -0.605 -0.442 0.331
O -1.304 -1.202 0.964
C -1.194 0.604 -0.583
S -1.562 -0.093 -2.186
C -2.908 -1.189 -1.875
O -0.425 -0.875 -2.576
O -2.026 0.974 -3.017
H 0.007 1.078 2.295
H 1.425 2.122 2.361
H 1.542 0.435 2.902
H 3.229 1.823 0.819
H 3.422 0.113 1.255
H 3.123 0.580 -0.432
H 1.266 -0.724 -0.617
H 0.477 -1.951 1.617
H -2.117 1.007 -0.171
H -0.478 1.399 -0.785
H -2.621 -1.908 -1.114
H -3.100 -1.685 -2.823
H -3.773 -0.608 -1.566